# Geometry, calculated (isolated molecules, Å, at the energy minimum)

27
C11H12O3S
C 1.78 -0.67 -1.82
H 1.09 1.58 -0.41
H 0.61 1.01 1.94
H -0.77 -3.69 1.31
H -1.53 0.21 -1.07
O -2.47 1.76 1.22
H 2.61 -0.20 -1.29
O -1.42 2.97 -0.35
C 0.73 -0.99 2.70
C -0.48 2.73 -1.40
H -1.48 -1.97 -0.31
H 0.65 -3.07 3.24
H 2.16 -1.28 -2.64
C -0.46 -2.67 1.45
S 0.76 0.60 -2.57
C 0.22 1.42 -1.04
C -0.47 -0.37 0.70
O -0.44 -0.07 -3.13
C -0.86 -1.69 0.54
H 1.34 -0.71 3.55
H 1.18 -1.28 -1.14
C -0.89 0.67 -0.31
H -1.02 2.64 -2.34
H 0.20 3.58 -1.44
C -1.70 1.81 0.31
C 0.32 -0.02 1.79
C 0.34 -2.32 2.53
SMILES: C[S@@](=O)[C@H]1COC(=O)[C@@H]1c1ccccc1

27
C11H12O3S
C 0.80 1.27 0.93
H 1.93 0.53 -1.71
H 1.81 1.53 2.84
C 0.55 -0.74 -0.67
H 0.13 2.11 2.84
C 1.15 -0.21 -1.81
C -0.84 -2.12 -2.08
S -0.73 2.01 0.23
C 0.75 -0.62 -3.08
O 0.16 -2.01 2.11
C -0.44 -1.71 -0.81
C 0.81 1.35 2.45
H 1.22 -0.20 -3.95
C -0.25 -1.58 -3.21
C -1.97 0.99 1.04
H -1.61 -2.87 -2.18
H -1.92 -0.03 0.68
C 1.02 -0.22 0.67
H 1.56 1.91 0.50
H -2.92 1.44 0.76
H -0.57 -1.90 -4.20
C 0.46 -0.86 1.93
O 0.37 0.06 2.91
H -1.85 1.04 2.12
O -0.81 3.34 0.89
H 2.10 -0.39 0.74
H -0.89 -2.16 0.06
SMILES: C[S@@](=O)[C@H]1COC(=O)[C@H]1c1ccccc1

16
C5H7BrO2S
C 1.02 0.31 0.73
C 0.30 -0.39 -0.42
O 0.97 1.65 0.54
C -1.06 -1.88 1.46
C 0.35 0.69 -1.49
H 0.81 -1.31 -0.69
H 1.31 0.64 -2.00
Br -0.98 0.61 -2.88
H -2.03 -2.21 1.82
H -0.52 -1.38 2.26
C 0.25 1.96 -0.66
H 0.73 2.81 -1.13
H -0.79 2.19 -0.42
H -0.50 -2.74 1.11
O 1.55 -0.19 1.67
S -1.40 -0.75 0.10
SMILES: CS[C@@H]1C(=O)OC[C@@H]1Br

16
C5H7BrO2S
C -0.79 1.45 -0.15
C -0.67 -0.87 -0.60
H -0.89 -0.10 1.42
C -0.54 1.17 -1.62
H 2.77 -1.54 1.58
S 1.42 0.20 0.77
O -0.79 -2.05 -0.48
Br -2.68 1.76 0.18
H 1.47 -2.20 0.56
H -1.22 1.70 -2.28
C 1.71 -1.48 1.34
O -0.76 -0.23 -1.79
C -0.37 0.14 0.49
H 1.12 -1.69 2.23
H 0.49 1.40 -1.88
H -0.27 2.33 0.23
SMILES: CS[C@@H]1C(=O)OC[C@H]1Br

21
C7H10O3S
O 1.05 -1.02 -1.91
C 0.63 3.00 -0.74
H 1.29 2.79 -1.58
H -2.11 -0.43 0.45
C 1.55 0.05 -1.25
H -1.00 -1.15 -1.74
H -0.48 -1.42 2.90
O -1.73 -2.27 1.41
H -2.23 -0.85 2.91
C -1.39 -1.24 2.35
H 1.22 3.22 0.15
H -0.08 -2.61 -1.31
O 2.51 0.65 -1.62
S -0.50 1.63 -0.43
H 1.32 0.65 0.81
C -0.11 -1.53 -1.24
H -0.00 3.86 -0.98
C -1.31 -1.00 0.91
H 0.68 -1.66 0.75
C -0.00 -1.01 0.19
C 0.70 0.33 -0.02
SMILES: CS[C@@H]1C(=O)OC[C@@H]1[C@@H]1CO1

21
C7H10O3S
C -1.79 -0.81 0.81
O 1.28 1.96 0.57
H -0.59 0.72 -0.99
H -0.52 -1.99 -0.42
H 2.65 0.79 -3.19
H -2.22 -1.64 1.38
C -0.44 -1.11 0.22
H 1.41 -1.97 1.00
C 0.16 0.08 -0.52
C -2.26 0.53 1.15
H 1.13 1.62 -2.83
C 1.94 1.05 -2.40
H -1.63 1.39 0.95
O -2.73 -0.15 -0.02
O 1.14 -0.02 1.61
H 0.17 -1.70 2.25
S 1.34 -0.52 -1.76
C 0.91 0.82 0.57
H 2.44 1.62 -1.63
H -2.99 0.66 1.93
C 0.60 -1.32 1.33
SMILES: CS[C@@H]1C(=O)OC[C@H]1[C@H]1CO1